# Conformers (calculated, isolated molecules, atoms numbered as in the SMILES, hydrogens last, from a machine-learned potential, ±0.4 kJ/mol)

## COCCC[C@H](Cl)NC(C)=O

| conformer | shape | relative energy (kJ/mol) |
| --- | --- | --- |
| 1 | C1-O2-C3-C4 -171°; O2-C3-C4-C5 82°; C3-C4-C5-C6 -56°; C4-C5-C6-Cl7 85°; C5-C6-N8-C9 -143°; hydrogen bond N8-H···O2 1.98 Å | 0.0 |
| 2 | C1-O2-C3-C4 67°; O2-C3-C4-C5 48°; C3-C4-C5-C6 49°; C4-C5-C6-Cl7 48°; C5-C6-N8-C9 -153°; hydrogen bond N8-H···O2 1.94 Å | 2.1 |
| 3 | C1-O2-C3-C4 -175°; O2-C3-C4-C5 -48°; C3-C4-C5-C6 -60°; C4-C5-C6-Cl7 -168°; C5-C6-N8-C9 -154° | 3.9 |
| 4 | C1-O2-C3-C4 -77°; O2-C3-C4-C5 -71°; C3-C4-C5-C6 61°; C4-C5-C6-Cl7 -177°; C5-C6-N8-C9 -158° | 7.4 |
| 5 | C1-O2-C3-C4 -72°; O2-C3-C4-C5 -70°; C3-C4-C5-C6 77°; C4-C5-C6-Cl7 56°; C5-C6-N8-C9 -162°; hydrogen bond N8-H···O2 1.86 Å | 8.5 |

## COCCC[C@H](Cl)c1ccc(C(F)(F)F)cc1

| conformer | shape | relative energy (kJ/mol) |
| --- | --- | --- |
| 1 | C1-O2-C3-C4 -179°; O2-C3-C4-C5 -53°; C3-C4-C5-C6 -53°; C4-C5-C6-Cl7 -59°; C5-C6-C8-C9 69° | 0.0 |
| 2 | C1-O2-C3-C4 -178°; O2-C3-C4-C5 -52°; C3-C4-C5-C6 -52°; C4-C5-C6-Cl7 -58°; C5-C6-C8-C9 -114° | 0.1 |
| 3 | C1-O2-C3-C4 -179°; O2-C3-C4-C5 61°; C3-C4-C5-C6 180°; C4-C5-C6-Cl7 -63°; C5-C6-C8-C9 67° | 1.4 |
| 4 | C1-O2-C3-C4 180°; O2-C3-C4-C5 62°; C3-C4-C5-C6 179°; C4-C5-C6-Cl7 -176°; C5-C6-C8-C9 59° | 2.1 |
| 5 | C1-O2-C3-C4 179°; O2-C3-C4-C5 52°; C3-C4-C5-C6 57°; C4-C5-C6-Cl7 180°; C5-C6-C8-C9 -124° | 2.3 |

## COCCC[C@H]([SiH3])Cl

| conformer | shape | relative energy (kJ/mol) |
| --- | --- | --- |
| 1 | C1-O2-C3-C4 179°; O2-C3-C4-C5 53°; C3-C4-C5-C6 53°; C4-C5-C6-Si7 178° | 0.0 |
| 2 | C1-O2-C3-C4 -179°; O2-C3-C4-C5 -61°; C3-C4-C5-C6 178°; C4-C5-C6-Si7 -177° | 1.1 |
| 3 | C1-O2-C3-C4 -179°; O2-C3-C4-C5 63°; C3-C4-C5-C6 179°; C4-C5-C6-Si7 -177° | 3.8 |
| 4 | C1-O2-C3-C4 70°; O2-C3-C4-C5 48°; C3-C4-C5-C6 52°; C4-C5-C6-Si7 177° | 4.4 |
| 5 | C1-O2-C3-C4 180°; O2-C3-C4-C5 -60°; C3-C4-C5-C6 84°; C4-C5-C6-Si7 -173° | 4.4 |

## COc1ccc([C@H](Cl)CCC(C)(C)C)cc1

| conformer | shape | relative energy (kJ/mol) |
| --- | --- | --- |
| 1 | C1-O2-C3-C4 1°; C5-C6-C7-Cl8 -122°; C6-C7-C9-C10 -63°; C7-C9-C10-C11 -180°; C9-C10-C11-C12 61° | 0.0 |
| 2 | C1-O2-C3-C4 1°; C5-C6-C7-Cl8 -116°; C6-C7-C9-C10 -63°; C7-C9-C10-C11 -180°; C9-C10-C11-C12 -62° | 0.0 |
| 3 | C1-O2-C3-C4 1°; C5-C6-C7-Cl8 -118°; C6-C7-C9-C10 -173°; C7-C9-C10-C11 -179°; C9-C10-C11-C12 -60° | 1.9 |
| 4 | C1-O2-C3-C4 -180°; C5-C6-C7-Cl8 -117°; C6-C7-C9-C10 -172°; C7-C9-C10-C11 180°; C9-C10-C11-C12 -178° | 2.6 |
| 5 | C1-O2-C3-C4 1°; C5-C6-C7-Cl8 -144°; C6-C7-C9-C10 60°; C7-C9-C10-C11 178°; C9-C10-C11-C12 61° | 4.9 |

## COc1ccc([C@H](Cl)CCCC#N)cc1

| conformer | shape | relative energy (kJ/mol) |
| --- | --- | --- |
| 1 | C1-O2-C3-C4 1°; C5-C6-C7-Cl8 -122°; C6-C7-C9-C10 178°; C7-C9-C10-C11 51°; C9-C10-C11-C12 52° | 0.0 |
| 2 | C1-O2-C3-C4 -179°; C5-C6-C7-Cl8 -117°; C6-C7-C9-C10 -64°; C7-C9-C10-C11 77°; C9-C10-C11-C12 54° | 2.1 |
| 3 | C1-O2-C3-C4 0°; C5-C6-C7-Cl8 -118°; C6-C7-C9-C10 -176°; C7-C9-C10-C11 177°; C9-C10-C11-C12 -63° | 2.4 |
| 4 | C1-O2-C3-C4 2°; C5-C6-C7-Cl8 -117°; C6-C7-C9-C10 -59°; C7-C9-C10-C11 -178°; C9-C10-C11-C12 63° | 3.2 |
| 5 | C1-O2-C3-C4 -178°; C5-C6-C7-Cl8 62°; C6-C7-C9-C10 -61°; C7-C9-C10-C11 -180°; C9-C10-C11-C12 179° | 3.6 |